Heats of reaction (calculated, gas phase, 298.15 K, from a machine-learned potential, ±3 kJ/mol)

reaction,type,reaction enthalpy (kJ/mol),Gibbs energy of reaction (kJ/mol)
CC(C)c1cncc(C2CC2)c1 + [H][H] (hydrogen) → CC(C)c1cncc(C(C)C)c1,opening of the three-membered ring with hydrogen,-153,-119
CC(C)c1cncc(C2CC2)c1 + ClCl (chlorine) → CC(C)c1cnc(Cl)c(C2CC2)c1 + Cl (hydrogen chloride),chlorination of the aromatic ring,-128,-126
C#Cc1ccc2cccc(OC(C)=O)c2c1 + ClCl (chlorine) → C#Cc1cc2c(OC(C)=O)cccc2cc1Cl + Cl (hydrogen chloride),chlorination of the aromatic ring,-117,-114
C#Cc1ccc2cccc(OC(C)=O)c2c1 + C (methane) → C#Cc1ccc2cccc(OC=O)c2c1 + CC (ethane),exchange of groups with methane,44,43
CC(=O)NN1CCN(CO)CC1 → CC(=O)NN1CCN(C=O)CC1 + [H][H] (hydrogen),loss of hydrogen from the alcohol,11,-26
CC(=O)NN1CCN(CO)CC1 + C (methane) → CC (ethane) + O=CNN1CCN(CO)CC1,exchange of groups with methane,36,34
CNC1CC1S(N)(=O)=O + [H][H] (hydrogen) → CNCC(C)S(N)(=O)=O,opening of the three-membered ring with hydrogen,-150,-115
CNC1CC1S(N)(=O)=O + ClCl (chlorine) → CNC1CC1(Cl)S(N)(=O)=O + Cl (hydrogen chloride),chlorination of a saturated carbon,-104,-99
NC(C(=O)O)C(=O)NCC1CC1 + C (methane) → CC(N)C(=O)NCC1CC1 + O=CO (formic acid),exchange of groups with methane,47,36
NC(C(=O)O)C(=O)NCC1CC1 + CN (methylamine) → CNC(=O)C(N)C(=O)NCC1CC1 + O (water),condensation of the acid with methylamine,-38,-35
CN(C)CS(=O)(=O)NCO + ClCl (chlorine) → CN(C)C(Cl)S(=O)(=O)NCO + Cl (hydrogen chloride),chlorination of a saturated carbon,-106,-108
CN(C)CS(=O)(=O)NCO → CN(C)CS(=O)(=O)NC=O + [H][H] (hydrogen),loss of hydrogen from the alcohol,53,13
N#CCCC(=O)O + ClCl (chlorine) → N#CC(Cl)CC(=O)O + Cl (hydrogen chloride),chlorination of a saturated carbon,-94,-91
N#CCCC(=O)O + ClCl (chlorine) → N#CCC(Cl)C(=O)O + Cl (hydrogen chloride),chlorination of a saturated carbon,-98,-95
CCC(C(C)=O)C(=O)NCCc1ccccc1 + ClCl (chlorine) → CCC(C(C)=O)C(=O)NCCc1ccc(Cl)cc1 + Cl (hydrogen chloride),chlorination of the aromatic ring,-123,-123
CCC(C(C)=O)C(=O)NCCc1ccccc1 + O (water) → CCC(C(C)=O)C(=O)O + NCCc1ccccc1,hydrolysis of the C(=O)-N bond,40,29
CSCOCCl + ClCl (chlorine) → CSC(Cl)OCCl + Cl (hydrogen chloride),chlorination of a saturated carbon,-118,-115
CSCOCCl + O (water) → CSCOCO + Cl (hydrogen chloride),exchange of chlorine for hydroxyl,5,9
C=Cc1cc(C(C)=O)on1 + CN (methylamine) → C=Cc1cc(C(C)=NC)on1 + O (water),imine formation with methylamine,-9,-5
C=Cc1cc(C(C)=O)on1 + Cl (hydrogen chloride) → CC(=O)c1cc(C(C)Cl)no1,addition of hydrogen chloride to the C=C bond,-56,-11
CS(=O)(=O)c1cnc(F)cn1 + O[N+](=O)[O-] (nitric acid) → CS(=O)(=O)c1ncc(F)nc1[N+](=O)[O-] + O (water),nitration of the aromatic ring with nitric acid,-74,-67
CS(=O)(=O)c1cnc(F)cn1 + ClCl (chlorine) → CS(=O)(=O)c1cnc(F)c(Cl)n1 + Cl (hydrogen chloride),chlorination of the aromatic ring,-109,-106
CS(=O)C1C2C=CC21 + [H][H] (hydrogen) → CS(=O)C1C2CCC21,hydrogenation of the C=C bond,-175,-138
CS(=O)C1C2C=CC21 + [H][H] (hydrogen) → CS(=O)CC1C=CC1,opening of the three-membered ring with hydrogen,-197,-165